Reaction thermochemistry (computed, isolated molecules, 298.15 K, ±0.03 eV):

| reaction | heat of reaction (eV) | Gibbs energy of reaction (eV) | log10 K |
| --- | --- | --- | --- |
| CC(=O)NCC=NCO + ClCl → CC(=O)NCC=NC(O)Cl + Cl | -1.444 | -1.405 | 23.7 |
| CC(=O)NCC=NCO + C → CC + O=CNCC=NCO | 0.380 | 0.374 | -6.3 |
| CC(=O)NCC=NCO + ClCl → CC(=O)NC(Cl)C=NCO + Cl | -1.280 | -1.263 | 21.3 |
| CC(=O)NCC=NCO + C → C=NCO + CCNC(C)=O | 0.419 | 0.322 | -5.4 |
| CC(=O)NCC=NCS + [H][H] → CC(=O)NCCNCS | -0.953 | -0.560 | 9.5 |
| CC(=O)NCC=NCS + C → C=NCS + CCNC(C)=O | 0.414 | 0.310 | -5.2 |
| CC(=O)NCC=NCS + O → CC(=O)O + NCC=NCS | 0.290 | 0.218 | -3.7 |
| CC(=O)NCC=NCS + ClCl → O=C(CCl)NCC=NCS + Cl | -1.159 | -1.109 | 18.7 |
| CC(=O)NCC=NCS(C)(=O)=O + O → CC(=O)O + CS(=O)(=O)CN=CCN | 0.260 | 0.178 | -3.0 |
| CC(=O)NCC=NCS(C)(=O)=O + [H][H] → CC(=O)NCCNCS(C)(=O)=O | -0.907 | -0.516 | 8.7 |
| CC(=O)NCC=NCS(C)(=O)=O + ClCl → CC(=O)NCC=NCS(=O)(=O)CCl + Cl | -0.898 | -0.842 | 14.2 |
| CC(=O)NCC=NCS(C)(=O)=O + ClCl → CC(=O)NCC=NC(Cl)S(C)(=O)=O + Cl | -1.129 | -1.041 | 17.6 |
| CC(=O)NCC=NCc1ccccc1 + ClCl → CC(=O)NCC=NC(Cl)c1ccccc1 + Cl | -1.286 | -1.260 | 21.3 |
| CC(=O)NCC=NCc1ccccc1 + C → CC=NCc1ccccc1 + CNC(C)=O | 0.247 | 0.087 | -1.5 |
| CC(=O)NCC=NCc1ccccc1 + ClCl → CC(=O)NCC=NCc1cccc(Cl)c1 + Cl | -1.174 | -1.155 | 19.5 |
| CC(=O)NCC=NCc1ccccc1 + O[N+](=O)[O-] → CC(=O)NCC=NCc1ccc([N+](=O)[O-])cc1 + O | -1.319 | -1.251 | 21.1 |
| CC(=O)NCN=CCC#N + C → CC + N#CCC=NCNC=O | 0.399 | 0.387 | -6.5 |
| CC(=O)NCN=CCC#N + [H][H] → CC(=O)NCNCCC#N | -1.069 | -0.663 | 11.2 |
| CC(=O)NCN=CCC#N + ClCl → N#CCC=NCNC(=O)CCl + Cl | -1.147 | -1.090 | 18.4 |
| CC(=O)NCN=CCC#N + ClCl → CC(=O)NC(Cl)N=CCC#N + Cl | -1.262 | -1.246 | 21.1 |
| CC(=O)NCN=CCC(C)C + ClCl → CC(=O)NCN=CCC(C)(C)Cl + Cl | -1.363 | -1.328 | 22.4 |
| CC(=O)NCN=CCC(C)C + O → CC(=O)O + CC(C)CC=NCN | 0.239 | 0.156 | -2.6 |
| CC(=O)NCN=CCC(C)C + C → CC(C)C + CC=NCNC(C)=O | 0.135 | 0.047 | -0.8 |
| CC(=O)NCN=CCC(C)C + C → CC + CCCC=NCNC(C)=O | 0.201 | 0.153 | -2.6 |